Bond lengths and angles (computed, gas phase, atoms numbered as in the SMILES, hydrogens last)

C1CCN[C@@H]2[C@H](CC1)CCC[C@H]1CCCC[C@@H]12:

bond: length (Å)
- C1-C2: 1.529
- C2-C3: 1.539
- C3-N4: 1.464
- N4-C5: 1.459
- C5-C6: 1.533
- C6-C7: 1.540
- C7-C8: 1.535
- C6-C9: 1.526
- C9-C10: 1.527
- C10-C11: 1.528
- C11-C12: 1.531
- C12-C13: 1.540
- C13-C14: 1.536
- C14-C15: 1.523
- C15-C16: 1.535
- C16-C17: 1.541
- C8-C1: 1.530
- C17-C12: 1.534
- C17-C5: 1.537

angle: value (degrees)
- C2-C1-C8: 118.4
- C1-C2-C3: 115.5
- C2-C3-N4: 117.4
- C3-N4-C5: 117.1
- N4-C5-C6: 113.8
- N4-C5-C17: 109.9
- C6-C5-C17: 112.2
- C5-C6-C7: 114.9
- C5-C6-C9: 114.9
- C7-C6-C9: 108.5
- C6-C7-C8: 116.9
- C7-C8-C1: 115.2
- C6-C9-C10: 116.7
- C9-C10-C11: 113.3

COC[C@@]1(C)CC[C@@](/C=N/O)(CO)C1:

bond: length (Å)
- C1-O2: 1.408
- O2-C3: 1.410
- C3-C4: 1.519
- C4-C5: 1.527
- C4-C6: 1.541
- C6-C7: 1.524
- C7-C8: 1.539
- C8-C9: 1.496
- C9=N10: 1.273
- N10-O11: 1.405
- C8-C12: 1.531
- C12-O13: 1.413
- C8-C14: 1.547
- C14-C4: 1.552

angle: value (degrees)
- C1-O2-C3: 111.6
- O2-C3-C4: 110.1
- C3-C4-C5: 107.9
- C3-C4-C6: 111.8
- C3-C4-C14: 111.8
- C5-C4-C6: 110.3
- C5-C4-C14: 110.3
- C6-C4-C14: 104.8
- C4-C6-C7: 104.7
- C6-C7-C8: 103.8
- C7-C8-C9: 110.5
- C7-C8-C12: 111.1
- C7-C8-C14: 103.4
- C9-C8-C12: 111.6

COC[C@@]1(C)CC[C@](/C=N/O)(CO)C1:

bond: length (Å)
- C1-O2: 1.409
- O2-C3: 1.411
- C3-C4: 1.519
- C4-C5: 1.527
- C4-C6: 1.543
- C6-C7: 1.525
- C7-C8: 1.541
- C8-C9: 1.503
- C9=N10: 1.273
- N10-O11: 1.406
- C8-C12: 1.524
- C12-O13: 1.413
- C8-C14: 1.547
- C14-C4: 1.553

angle: value (degrees)
- C1-O2-C3: 111.7
- O2-C3-C4: 109.9
- C3-C4-C5: 108.0
- C3-C4-C6: 111.6
- C3-C4-C14: 111.6
- C5-C4-C6: 110.4
- C5-C4-C14: 110.4
- C6-C4-C14: 104.8
- C4-C6-C7: 104.9
- C6-C7-C8: 104.1
- C7-C8-C9: 109.5
- C7-C8-C12: 112.5
- C7-C8-C14: 102.8
- C9-C8-C12: 111.8

FC(F)c1cnn[nH]1:

bond: length (Å)
- F1-C2: 1.359
- C2-F3: 1.359
- C2-C4: 1.480
- C4:C5: 1.369
- C5:N6: 1.361
- N6:N7: 1.301
- N7:N8: 1.338
- N8:C4: 1.351

angle: value (degrees)
- F1-C2-F3: 106.3
- F1-C2-C4: 110.5
- F3-C2-C4: 110.4
- C2-C4-C5: 132.4
- C2-C4-N8: 123.7
- C5-C4-N8: 103.9
- C4-C5-N6: 108.6
- C5-N6-N7: 108.9
- N6-N7-N8: 107.4
- N7-N8-C4: 111.3